# Geometry (computed, gas phase, Å, at the energy minimum)

18
C5H10O2S
H -0.408 -0.075 -2.829
C 0.548 -0.761 -1.050
H 1.515 -0.427 -1.425
H -0.524 -1.756 3.715
O 0.655 2.123 -1.474
C -0.611 1.498 -1.377
C -0.569 0.022 -1.755
C 0.547 -0.518 0.437
H -1.538 -0.425 -1.525
O 1.002 0.488 0.943
H 1.138 1.880 -0.678
S -0.216 -1.792 1.383
H 0.443 -1.825 -1.257
H -0.594 -0.106 3.044
H 0.975 -0.906 3.262
C -0.071 -1.057 3.017
H -1.276 2.023 -2.061
H -1.016 1.615 -0.369
SMILES: CSC(=O)CCCO

16
C4H9NOS
C 0.866 -1.777 -0.626
H -1.894 3.224 1.726
H 1.472 -0.623 1.090
C -1.669 2.482 0.965
C -0.331 0.216 0.334
C 0.551 -0.978 0.625
N 1.664 -0.974 -1.547
O -0.854 0.424 -0.736
H -1.189 2.951 0.113
H -0.070 -2.140 -1.062
H 0.030 -1.596 1.360
H 2.032 -1.556 -2.288
H -2.580 1.986 0.645
H 1.453 -2.648 -0.335
S -0.553 1.293 1.722
H 1.069 -0.283 -1.985
SMILES: CSC(=O)CCN

15
C4H8O2S
O -1.927 -1.238 -1.494
S 1.584 0.289 1.234
C 0.232 0.066 0.121
O 0.210 0.571 -0.981
H -0.510 -1.840 0.667
H -2.469 0.320 -0.240
H 3.528 1.527 0.767
C -2.129 -0.718 -0.197
H -1.081 -0.530 1.692
C -0.875 -0.811 0.658
H 2.114 2.241 -0.048
H 2.882 0.789 -0.720
H -2.918 -1.313 0.256
C 2.629 1.317 0.194
H -1.269 -0.670 -1.908
SMILES: CSC(=O)CCO

18
C5H9NO2S
O 1.562 0.632 -0.378
H -3.275 -1.044 -2.467
O -2.834 -1.234 0.181
C 0.943 0.564 0.659
H -0.423 -0.865 1.475
C -2.048 -1.081 -0.738
H -0.184 -0.368 -1.302
C 3.150 1.778 1.618
N -0.836 -0.503 -0.549
H 3.653 2.186 2.490
H 3.001 2.553 0.873
H -2.516 -2.597 -2.146
H -1.137 0.698 1.143
H 3.731 0.965 1.194
H -1.557 -1.280 -2.850
C -0.439 -0.046 0.752
S 1.560 1.164 2.194
C -2.352 -1.522 -2.148
SMILES: CSC(=O)CNC(C)=O

19
C5H11OPS
C 1.595 -0.060 1.268
H 2.038 -2.628 -0.224
C 0.630 0.741 -1.313
H 0.359 -2.082 -0.461
H -3.279 1.921 1.527
H 1.470 -2.205 -1.839
H 0.912 1.793 -1.272
C 1.391 -1.951 -0.782
P 1.999 -0.243 -0.514
O -1.393 -0.469 -0.868
H 1.695 0.982 1.571
S -1.264 1.875 0.311
H -3.468 0.982 0.024
H -2.645 0.259 1.419
H 2.318 -0.647 1.833
H 0.601 0.428 -2.357
H 0.590 -0.406 1.515
C -0.726 0.529 -0.711
C -2.824 1.181 0.874
SMILES: CSC(=O)CP(C)C

24
C10H9F3OS
H 1.244 1.618 -0.991
H -1.456 -1.693 -0.786
C -0.449 -1.301 -0.744
C 2.137 -0.293 -0.614
H 0.439 -3.215 -0.344
F 4.092 -1.976 0.380
S -2.994 1.251 1.045
C -0.230 0.061 -0.935
C 1.906 -1.652 -0.429
C -2.859 2.405 2.416
C -1.388 0.997 -1.172
C 1.071 0.558 -0.864
H -2.282 0.433 -1.435
C 3.058 -2.585 -0.209
H -3.681 2.187 3.091
H -1.157 1.694 -1.977
F 3.514 -3.090 -1.366
F 2.718 -3.628 0.557
H -1.909 2.268 2.923
C 0.614 -2.160 -0.494
H 3.143 0.096 -0.556
H -2.934 3.423 2.047
O -0.957 2.774 0.383
C -1.640 1.828 0.073
SMILES: CSC(=O)Cc1ccc(C(F)(F)F)cc1